Vibrations, computed (isolated molecules, harmonic)

N#Cc1ccc(/C=C/C=C\OC(F)(F)F)cc1, C12H8F3NO

Frequencies (harmonic, cm-1): 11, 15, 36, 49, 96, 112, 136, 156, 168, 191, 284, 294, 385, 405, 418, 442, 450, 512, 514, 551, 562, 575, 626, 642, 658, 728, 730, 754, 764, 838, 847, 864, 886, 912, 923, 974, 988, 1000, 1037, 1072, 1131, 1163, 1197, 1215, 1225, 1236, 1251, 1277, 1300, 1321, 1327, 1333, 1354, 1434, 1453, 1546, 1603, 1654, 1667, 1710, 2278, 3146, 3185, 3185, 3196, 3200, 3211, 3213, 3234
Zero-point energy: 4.764 eV
Entropy at 298.15 K (vibrations below 60 cm^-1 counted as 60): 524.3 J/(mol K)
Rotational constants (GHz): 1.379, 0.130, 0.122

NC(=O)/C=C/C=C/B(O)O, C5H8BNO3

Frequencies (harmonic, cm-1): 39, 68, 69, 90, 137, 160, 210, 268, 274, 328, 438, 497, 512, 537, 553, 568, 647, 649, 727, 840, 840, 893, 929, 992, 1012, 1034, 1041, 1083, 1151, 1207, 1275, 1315, 1332, 1362, 1415, 1430, 1627, 1647, 1689, 1758, 3122, 3152, 3160, 3170, 3614, 3755, 3861, 3898
Zero-point energy: 3.743 eV
Entropy at 298.15 K (vibrations below 60 cm^-1 counted as 60): 442.4 J/(mol K)
Rotational constants (GHz): 4.979, 0.388, 0.360

NC(=O)/C=C\C=C\B(O)O, C5H8BNO3

Frequencies (harmonic, cm-1): 31, 41, 73, 129, 134, 170, 200, 293, 320, 354, 432, 505, 515, 536, 558, 585, 648, 716, 730, 821, 849, 863, 883, 998, 1020, 1037, 1046, 1078, 1120, 1220, 1289, 1316, 1319, 1378, 1426, 1470, 1627, 1636, 1686, 1748, 3135, 3147, 3172, 3190, 3614, 3755, 3858, 3881
Zero-point energy: 3.754 eV
Entropy at 298.15 K (vibrations below 60 cm^-1 counted as 60): 436.8 J/(mol K)
Rotational constants (GHz): 3.742, 0.495, 0.437

NC(=O)/C=C\C=C/Br, C5H6BrNO

Frequencies (harmonic, cm-1): 39, 46, 108, 117, 161, 282, 324, 425, 463, 555, 573, 672, 687, 764, 782, 830, 860, 975, 1012, 1063, 1100, 1206, 1276, 1314, 1335, 1464, 1610, 1627, 1678, 1748, 3162, 3181, 3207, 3235, 3615, 3757
Zero-point energy: 2.805 eV
Entropy at 298.15 K (vibrations below 60 cm^-1 counted as 60): 405.1 J/(mol K)
Rotational constants (GHz): 6.116, 0.435, 0.406

NC(=O)/C=C/C=C/C(N)=O, C6H8N2O2

Frequencies (harmonic, cm-1): 35, 44, 68, 74, 82, 115, 183, 219, 283, 284, 358, 476, 521, 552, 571, 619, 670, 702, 748, 854, 890, 899, 945, 986, 1032, 1081, 1087, 1172, 1208, 1276, 1316, 1321, 1370, 1418, 1626, 1629, 1663, 1694, 1755, 1762, 3163, 3164, 3167, 3175, 3615, 3616, 3757, 3757
Zero-point energy: 3.782 eV
Entropy at 298.15 K (vibrations below 60 cm^-1 counted as 60): 448.3 J/(mol K)
Rotational constants (GHz): 5.289, 0.407, 0.378

NC(=O)/C=C\C=C/C(N)=O, C6H8N2O2

Frequencies (harmonic, cm-1): 13, 21, 42, 85, 89, 124, 191, 270, 316, 326, 384, 495, 532, 552, 582, 664, 680, 766, 795, 830, 833, 848, 879, 1025, 1046, 1062, 1085, 1121, 1234, 1292, 1311, 1320, 1412, 1492, 1623, 1627, 1637, 1688, 1744, 1750, 3161, 3162, 3210, 3222, 3616, 3617, 3759, 3760
Zero-point energy: 3.800 eV
Entropy at 298.15 K (vibrations below 60 cm^-1 counted as 60): 440.8 J/(mol K)
Rotational constants (GHz): 4.705, 0.516, 0.465